Torsional energies, calculated (gas phase, the rest relaxed at each angle, atoms numbered as in the SMILES, hydrogens last, ±0.1 kcal/mol)

**CS(=O)(=O)c1cc(Br)n[nH]1**

C1-S2-C5-C6 angle (degrees): torsional energy (kcal/mol)
-150: 5.0
-120: 2.2
-90: 0.2
-60: 0.4
-30: 2.5
0: 3.8
30: 2.5
60: 0.4
90: 0.2
120: 2.2
150: 5.0
180: 6.6

**O=[N+]([O-])C1=NCCO1**

O1-N2-C4-N5 angle (degrees): torsional energy (kcal/mol)
-150: 0.0
-120: 0.3
-90: 0.5
-60: 0.3
-30: 0.0
0: 0.0
30: 0.0
60: 0.3
90: 0.5
120: 0.3
150: 0.0
180: 0.0

**OCC1C=CNC=C1**

O1-C2-C3-C4 angle (degrees): torsional energy (kcal/mol)
-150: 1.1
-120: 3.1
-90: 1.4
-60: 0.0
-30: 3.0
0: 6.1
30: 3.0
60: 0.0
90: 1.4
120: 3.1
150: 1.1
180: 0.1

**CC[C@@H](Cl)C#N**

C1-C2-C3-Cl4 angle (degrees): torsional energy (kcal/mol)
-150: 2.5
-120: 4.7
-90: 1.9
-60: 0.1
-30: 3.1
0: 5.7
30: 3.0
60: 0.2
90: 1.9
120: 4.1
150: 1.7
180: 0.0